## Bond strengths (calculated, gas phase, 298.15 K, machine-learned potential, ±0.02 eV)

### C#CCCOCC(C)C

bond,radicals formed,bond dissociation enthalpy (eV)
C-H,[C]#CCCOCC(C)C + [H],5.779
C-C,[C]#C + [CH2]COCC(C)C,5.458
C-H,C#CCCOCC([CH2])C + [H],4.414
C-H,C#CCCOC[C](C)C + [H],4.244
C-H,C#CC[CH]OCC(C)C + [H],4.164
C-H,C#CCCO[CH]C(C)C + [H],4.158
C-H,C#C[CH]COCC(C)C + [H],3.916
C-C,C#CCCOC[CH]C + [CH3],3.879
C-O,C#CC[CH2] + CC(C)C[O],3.761
C-O,C#CCC[O] + [CH2]C(C)C,3.755
C-C,C#CCCO[CH2] + C[CH]C,3.721
C-C,C#C[CH2] + [CH2]OCC(C)C,3.291

### CN(CC(O)C[Si](C)(C)C)c1cccnc1

bond,radicals formed,bond dissociation enthalpy (eV)
C-H,CN(CC(O)C[Si](C)(C)C)c1c[c]cnc1 + [H],4.883
C-H,CN(CC(O)C[Si](C)(C)C)c1[c]ccnc1 + [H],4.837
C-H,CN(CC(O)C[Si](C)(C)C)c1cc[c]nc1 + [H],4.682
O-H,CN(CC([O])C[Si](C)(C)C)c1cccnc1 + [H],4.568
C-H,CN(CC(O)C[Si](C)(C)C)c1[c]nccc1 + [H],4.555
C-H,[CH2][Si](C)(C)CC(O)CN(C)c1cccnc1 + [H],4.390
C-H,CN(CC(O)[CH][Si](C)(C)C)c1cccnc1 + [H],4.229
C-O,CN(C[CH]C[Si](C)(C)C)c1cccnc1 + [OH],4.143
C-N,C[N]CC(O)C[Si](C)(C)C + [c]1cccnc1,4.082
C-H,CN([CH]C(O)C[Si](C)(C)C)c1cccnc1 + [H],4.073
C-Si,CN(CC(O)C[Si](C)C)c1cccnc1 + [CH3],4.034
C-H,CN(C[C](O)C[Si](C)(C)C)c1cccnc1 + [H],4.009
C-Si,[CH2]C(O)CN(C)c1cccnc1 + C[Si](C)C,4.003
C-H,[CH2]N(CC(O)C[Si](C)(C)C)c1cccnc1 + [H],3.961
C-C,CN(C[CH]O)c1cccnc1 + [CH2][Si](C)(C)C,3.674
C-C,[CH2]N(C)c1cccnc1 + C[Si](C)(C)C[CH]O,3.390
C-N,C[N]c1cccnc1 + [CH2]C(O)C[Si](C)(C)C,3.202
C-N,[CH3] + C[Si](C)(C)CC(O)C[N]c1cccnc1,3.090

### C#Cc1cccc(C=CCC(F)(F)F)c1

bond,radicals formed,bond dissociation enthalpy (eV)
C-C,[C]#C + FC(F)(F)CC=Cc1c[c]ccc1,6.055
C-H,[C]#Cc1cccc(C=CCC(F)(F)F)c1 + [H],5.683
C-F,C#Cc1cccc(C=CC[C](F)F)c1 + [F],5.543
C-C,C#Cc1c[c]ccc1 + [CH]=CCC(F)(F)F,5.081
C-H,C#Cc1[c]ccc(C=CCC(F)(F)F)c1 + [H],4.961
C-H,C#Cc1[c]c(C=CCC(F)(F)F)ccc1 + [H],4.956
C-H,C#Cc1c[c]cc(C=CCC(F)(F)F)c1 + [H],4.900
C-H,C#Cc1cc[c]c(C=CCC(F)(F)F)c1 + [H],4.877
C-H,C#Cc1cccc(C=[C]CC(F)(F)F)c1 + [H],4.760
C-H,C#Cc1cccc([C]=CCC(F)(F)F)c1 + [H],4.537
C-C,[CH]=Cc1cccc(C#C)c1 + [CH2]C(F)(F)F,4.500
C-H,C#Cc1cccc(C=C[CH]C(F)(F)F)c1 + [H],3.689
C-C,C#Cc1cccc(C=C[CH2])c1 + F[C](F)F,3.548

### COC(=O)c1cnc(NC(C)=O)nc1

bond,radicals formed,bond dissociation enthalpy (eV)
C-N,COC(=O)c1cn[c]nc1 + CC([NH])=O,4.946
C-C,CO[C]=O + CC(=O)Nc1nc[c]cn1,4.794
N-H,COC(=O)c1cnc([N]C(C)=O)nc1 + [H],4.690
C-H,COC(=O)c1[c]nc(NC(C)=O)nc1 + [H],4.682
C-O,C[O] + CC(=O)Nc1ncc([C]=O)cn1,4.396
C-H,[CH2]OC(=O)c1cnc(NC(C)=O)nc1 + [H],4.321
C-H,[CH2]C(=O)Nc1ncc(C(=O)OC)cn1 + [H],4.246
C-N,COC(=O)c1cnc([NH])nc1 + C[C]=O,4.031
C-O,[CH3] + CC(=O)Nc1ncc(C([O])=O)cn1,3.884
C-C,COC(=O)c1cnc(N[C]=O)nc1 + [CH3],3.859

### O=C(CF)CCF

bond,radicals formed,bond dissociation enthalpy (eV)
C-F,[CH2]CC(=O)CF + [F],4.849
C-F,[CH2]C(=O)CCF + [F],4.513
C-H,O=C(CF)C[CH]F + [H],4.344
C-H,O=C([CH]CF)CF + [H],4.027
C-H,O=C([CH]F)CCF + [H],3.947
C-C,O=[C]CF + [CH2]CF,3.708
C-C,[CH2]C(=O)CF + [CH2]F,3.676
C-C,O=[C]CCF + [CH2]F,3.635

### NCC1C(=O)NC1c1ccco1

bond,radicals formed,bond dissociation enthalpy (eV)
C-H,NCC1C(=O)NC1c1[c]cco1 + [H],5.206
C-H,NCC1C(=O)NC1c1c[c]co1 + [H],5.202
C-H,NCC1C(=O)NC1c1cc[c]o1 + [H],5.194
C-C,NCC1[CH]NC1=O + [c]1ccco1,4.847
N-H,NCC1C(=O)[N]C1c1ccco1 + [H],4.714
N-H,[NH]CC1C(=O)NC1c1ccco1 + [H],4.438
C-H,NC[C]1C(=O)NC1c1ccco1 + [H],4.355
C-H,N[CH]C1C(=O)NC1c1ccco1 + [H],3.966
C-N,[NH2] + [CH2]C1C(=O)NC1c1ccco1,3.773
C-H,NCC1[C](c2ccco2)NC1=O + [H],3.772
C-C,[CH2]N + O=C1[CH]C(c2ccco2)N1,3.733